Computed tautomeric equilibria (gas phase, 298.15 K, ±1 to 3 kJ/mol):

tautomer A,tautomer B,ΔH (A to B) (kJ/mol),ΔG (A to B) (kJ/mol),B at equilibrium (%)
C[Si](C)(C)C(C=[N+]([O-])O)CN,C[Si](C)(C)C(CN)C[N+](=O)[O-],-43.1,-39.2,>99
C=C(O)ON1CCC(=[N+]([O-])O)CC1=O,CC(=O)ON1CCC([N+](=O)[O-])CC1=O,-144.1,-145.3,>99
CC(=O)ON1CCC([N+](=O)[O-])C=C1O,CC(=O)ON1CCC([N+](=O)[O-])CC1=O,-63.6,-64.4,>99
C=C(O)ON1CCC([N+](=O)[O-])CC1=O,CC(=O)ON1CCC([N+](=O)[O-])CC1=O,-95.4,-99.1,>99
CC(=O)ON1CCC(=[N+]([O-])O)C=C1O,CC(=O)ON1CCC([N+](=O)[O-])CC1=O,-87.0,-87.4,>99
NCc1cccc(N)c1SC=C(N)O,NCc1cccc(N)c1SCC(N)=O,-85.6,-83.7,>99
N=C(O)CSc1c(N)cccc1CN,NCc1cccc(N)c1SCC(N)=O,-54.0,-52.2,>99
C=Cc1cnc(N(C)C)[nH]1,C=Cc1c[nH]c(N(C)C)n1,1.2,2.2,29
CC=C1C=NC(N(C)C)=N1,C=Cc1c[nH]c(N(C)C)n1,0.0,3.1,22
C=C(O)CC=C(O)OC(C)C,CC(=O)CCC(=O)OC(C)C,-159.6,-162.9,>99
CC(O)=CC=C(O)OC(C)C,CC(=O)CCC(=O)OC(C)C,-138.4,-140.6,>99
C=C(O)CCC(=O)OC(C)C,CC(=O)CCC(=O)OC(C)C,-55.8,-57.9,>99
CC(O)=CCC(=O)OC(C)C,CC(=O)CCC(=O)OC(C)C,-57.5,-57.5,>99
CC(C)CN=C(O)Cc1ccccc1,CC(C)CNC(=O)Cc1ccccc1,-59.8,-62.8,>99
CC(C)CNC(O)=Cc1ccccc1,CC(C)CNC(=O)Cc1ccccc1,-92.9,-94.5,>99
N#CCCC(N)=C(N)O,N#CCCC(N)C(N)=O,-89.2,-88.1,>99
N#CCCC(N)C(=N)O,N#CCCC(N)C(N)=O,-53.2,-53.7,>99
N#CCC=C(N)C(N)O,N#CCCC(N)C(N)=O,-103.8,-101.0,>99
N#CCCC(=N)C(N)O,N#CCCC(N)C(N)=O,-86.2,-85.8,>99
C=C(O)NC(C)CO,CC(=O)NC(C)CO,-105.8,-108.2,>99
CC(O)=NC(C)CO,CC(=O)NC(C)CO,-52.8,-52.2,>99
CS(=O)(=O)C1=CCC(=S)O1,CS(=O)(=O)c1ccc(S)o1,-39.9,-41.6,>99
CS(=O)(=O)OC(=O)C=C(O)O,CS(=O)(=O)OC(=O)CC(=O)O,-28.7,-33.2,>99
CS(=O)(=O)OC(O)=CC(=O)O,CS(=O)(=O)OC(=O)CC(=O)O,-35.6,-39.4,>99
OC(O)=NF,O=C(O)NF,-26.2,-27.0,>99
CCC=CC#CO,CCC=CC=C=O,-128.8,-123.6,>99